## Geometry and vibrations of [O-]/[O+]=C/C(F)F, C2H2F2O2 (calculated, isolated molecules, Å, at the energy minimum)

Vibrational wavenumbers, cm⁻¹: 70, 185, 246, 392, 443, 569, 610, 822, 1007, 1110, 1135, 1148, 1300, 1365, 1374, 1500, 3128, 3210
Zero-point energy: 117 kJ/mol
Entropy at 298.15 K (vibrations below 60 cm^-1 counted as 60): 325.9 J/(mol K)
Rotational constants (GHz): 9.175, 1.901, 1.679

8
C2H2F2O2
C 0.2726 -0.4272 0.2023
C -0.7628 0.4749 -0.3723
H -0.3848 1.4822 -0.5324
H 0.1203 -1.4720 0.4361
F -1.8286 0.5224 0.4611
F -1.1981 -0.0352 -1.5480
O 1.4064 0.1066 0.4198
O 2.3750 -0.6516 0.9334